Computed dissociation curves of C=C=CSC and c1ccncc1 (pyridine), S···C (gas phase, molecules kept rigid in the shapes that they have in contact, zero with the same shapes far apart, ±0.4 kJ/mol):

distance (Å): interaction energy (kJ/mol)
3.31: -11
3.51: -19
3.71: -21
3.91: -20
4.11: -18
4.41: -14
4.71: -10
5.21: -6
5.71: -4
6.71: -2
7.71: -1
9.71: 0